## Conformers (calculated, gas phase, atoms numbered as in the SMILES, hydrogens last, from a machine-learned potential, ±0.4 kJ/mol)

### C[C@H](c1ccnc2[nH]cnc12)[C@H]1CCCC[C@H]2SCNC[C@@H]2C1

conformer: shape | energy above the lowest (kJ/mol)
1: C1-C2-C3-C4 116°; C1-C2-C12-C13 174°; C16 on C17 equatorial; C23 on C22 equatorial | 0.0
2: C1-C2-C3-C4 116°; C1-C2-C12-C13 178°; C16 on C17 equatorial; C23 on C22 equatorial | 1.0
3: C1-C2-C3-C4 112°; C1-C2-C12-C13 176°; C16 on C17 equatorial; C23 on C22 equatorial | 2.1
4: C1-C2-C3-C4 -61°; C1-C2-C12-C13 -180°; C16 on C17 equatorial; C23 on C22 equatorial | 2.9
5: C1-C2-C3-C4 138°; C1-C2-C12-C13 70°; C16 on C17 equatorial; C23 on C22 equatorial | 3.2

### C[C@H](c1ccnc2[nH]cnc12)[C@@H]1CCCC[C@H]2SCNC[C@H]2C1

1: C1-C2-C3-C4 -62°; C1-C2-C12-C13 -66°; C16 on C17 equatorial; C23 on C22 axial | 0.0
2: C1-C2-C3-C4 -15°; C1-C2-C12-C13 61°; C16 on C17 equatorial; C23 on C22 axial | 0.8
3: C1-C2-C3-C4 147°; C1-C2-C12-C13 60°; C16 on C17 equatorial; C23 on C22 axial | 5.7
4: C1-C2-C3-C4 135°; C1-C2-C12-C13 -165°; C16 on C17 equatorial; C23 on C22 axial | 5.8
5: C1-C2-C3-C4 -112°; C1-C2-C12-C13 48°; C16 on C17 equatorial; C23 on C22 axial | 9.2

### C[C@](c1ccnc2oncc12)([C@H]1CNCC[C@H]1C(=O)O)[N+](=O)[O-]

1: C1-C2-C3-C4 -2°; C1-C2-C12-C13 -53°; C16-C17-C18-O19 67°; C17-C18-O20-H39 176°; C1-C2-N21-O22 165°; C2 on C12 equatorial; C18 on C17 axial | 0.0
2: C1-C2-C3-C4 155°; C1-C2-C12-C13 -38°; C16-C17-C18-O19 97°; C17-C18-O20-H39 178°; C1-C2-N21-O22 -46°; C2 on C12 equatorial; C18 on C17 axial | 0.3
3: C1-C2-C3-C4 -3°; C1-C2-C12-C13 -72°; C16-C17-C18-O19 24°; C17-C18-O20-H39 -177°; C1-C2-N21-O22 169°; C2 on C12 axial; C18 on C17 equatorial | 3.2
4: C1-C2-C3-C4 -20°; C1-C2-C12-C13 -53°; C16-C17-C18-O19 -126°; C17-C18-O20-H39 2°; C1-C2-N21-O22 -48°; hydrogen bond O20-H···N14 1.70 Å | 4.2
5: C1-C2-C3-C4 -43°; C1-C2-C12-C13 48°; C16-C17-C18-O19 86°; C17-C18-O20-H39 177°; C1-C2-N21-O22 -65°; C2 on C12 equatorial; C18 on C17 axial | 5.6